## Deprotonation enthalpies, calculated (isolated molecules, 298.15 K, machine-learned potential, ±0.5 kcal/mol)

### N#CCN=CCS

| ion formed | atom | deprotonation enthalpy (kcal/mol) |
| --- | --- | --- |
| N#CCN=CC[S-] | S | 339.6 |
| N#C[CH-]N=CCS | C | 348.8 |

### CN(CO)C(=O)CC=O

| ion formed | atom | deprotonation enthalpy (kcal/mol) |
| --- | --- | --- |
| CN(CO)C(=O)[CH-]C=O | C | 337.3 |
| CN(C[O-])C(=O)CC=O | O | 352.0 |

### CC(=O)C1CCN1

| ion formed | atom | deprotonation enthalpy (kcal/mol) |
| --- | --- | --- |
| [CH2-]C(=O)C1CCN1 | C | 362.8 |
| CC(=O)[C-]1CCN1 | C | 371.5 |
| CC(=O)C1CC[N-]1 | N | 384.6 |

### CC(=O)Nc1cccc2cc(F)[nH]c12

| ion formed | atom | deprotonation enthalpy (kcal/mol) |
| --- | --- | --- |
| CC(=O)Nc1cccc2cc(F)[n-]c12 | N | 332.6 |
| CC(=O)[N-]c1cccc2cc(F)[nH]c12 | N | 339.4 |
| [CH2-]C(=O)Nc1cccc2cc(F)[nH]c12 | C | 355.3 |